Bond lengths and angles (computed, gas phase, atoms numbered as in the SMILES, hydrogens last):

C[C@@H]1CC[C@@H]2[C@H]3CCS[C@@H]3S[C@@H]2C1:

bond: length (Å)
- C1-C2: 1.521
- C2-C3: 1.525
- C3-C4: 1.523
- C4-C5: 1.528
- C5-C6: 1.519
- C6-C7: 1.516
- C7-C8: 1.540
- C8-S9: 1.849
- S9-C10: 1.808
- C10-S11: 1.810
- S11-C12: 1.852
- C12-C13: 1.528
- C13-C2: 1.525
- C12-C5: 1.545
- C10-C6: 1.516
- C1-H14: 1.090
- C1-H15: 1.092
- C1-H16: 1.090
- C2-H17: 1.097
- C3-H18: 1.092
- C3-H19: 1.095
- C4-H20: 1.092
- C4-H21: 1.094
- C5-H22: 1.095
- C6-H23: 1.095
- C7-H24: 1.092
- C7-H25: 1.090
- C8-H26: 1.088
- C8-H27: 1.087
- C10-H28: 1.091
- C12-H29: 1.091
- C13-H30: 1.093
- C13-H31: 1.092

angle: value (degrees)
- C1-C2-C3: 111.8
- C1-C2-C13: 111.0
- C3-C2-C13: 108.8
- C2-C3-C4: 110.8
- C3-C4-C5: 113.7
- C4-C5-C6: 116.7
- C4-C5-C12: 112.9
- C6-C5-C12: 103.6
- C5-C6-C7: 123.7
- C5-C6-C10: 103.8
- C7-C6-C10: 104.0
- C6-C7-C8: 104.8
- C7-C8-S9: 107.9
- C8-S9-C10: 91.3

C[C@@H]1CC[C@H]2[C@@H]3CCS[C@@H]3S[C@@H]2C1:

bond: length (Å)
- C1-C2: 1.521
- C2-C3: 1.530
- C3-C4: 1.529
- C4-C5: 1.521
- C5-C6: 1.524
- C6-C7: 1.523
- C7-C8: 1.522
- C8-S9: 1.817
- S9-C10: 1.831
- C10-S11: 1.828
- S11-C12: 1.817
- C12-C13: 1.516
- C13-C2: 1.532
- C12-C5: 1.519
- C10-C6: 1.544
- C1-H14: 1.092
- C1-H15: 1.090
- C1-H16: 1.090
- C2-H17: 1.096
- C3-H18: 1.095
- C3-H19: 1.092
- C4-H20: 1.092
- C4-H21: 1.095
- C5-H22: 1.097
- C6-H23: 1.094
- C7-H24: 1.090
- C7-H25: 1.091
- C8-H26: 1.089
- C8-H27: 1.087
- C10-H28: 1.086
- C12-H29: 1.095
- C13-H30: 1.094
- C13-H31: 1.092

angle: value (degrees)
- C1-C2-C3: 111.1
- C1-C2-C13: 111.0
- C3-C2-C13: 110.8
- C2-C3-C4: 112.9
- C3-C4-C5: 109.6
- C4-C5-C6: 116.9
- C4-C5-C12: 109.7
- C6-C5-C12: 105.7
- C5-C6-C7: 114.7
- C5-C6-C10: 106.0
- C7-C6-C10: 107.4
- C6-C7-C8: 107.0
- C7-C8-S9: 105.4
- C8-S9-C10: 94.4

CCOc1cccc(-c2ccccc2)c1:

bond: length (Å)
- C1-C2: 1.508
- C2-O3: 1.420
- O3-C4: 1.359
- C4:C5: 1.396
- C5:C6: 1.383
- C6:C7: 1.393
- C7:C8: 1.392
- C8-C9: 1.479
- C9:C10: 1.397
- C10:C11: 1.389
- C11:C12: 1.391
- C12:C13: 1.390
- C13:C14: 1.390
- C8:C15: 1.401
- C15:C4: 1.391
- C14:C9: 1.397
- C1-H16: 1.088
- C1-H17: 1.088
- C1-H18: 1.089
- C2-H19: 1.093
- C2-H20: 1.093
- C5-H21: 1.080
- C6-H22: 1.081
- C7-H23: 1.081
- C10-H24: 1.081
- C11-H25: 1.081
- C12-H26: 1.081
- C13-H27: 1.081
- C14-H28: 1.082
- C15-H29: 1.079

angle: value (degrees)
- C1-C2-O3: 107.3
- C2-O3-C4: 117.5
- O3-C4-C5: 115.7
- O3-C4-C15: 124.2
- C5-C4-C15: 120.1
- C4-C5-C6: 119.6
- C5-C6-C7: 120.7
- C6-C7-C8: 119.9
- C7-C8-C9: 120.7
- C7-C8-C15: 119.5
- C9-C8-C15: 119.8
- C8-C9-C10: 120.6
- C8-C9-C14: 120.9
- C10-C9-C14: 118.5

c1ccc(CSCc2ccco2)cc1:

bond: length (Å)
- C1:C2: 1.389
- C2:C3: 1.392
- C3:C4: 1.393
- C4-C5: 1.505
- C5-S6: 1.810
- S6-C7: 1.816
- C7-C8: 1.479
- C8:C9: 1.359
- C9:C10: 1.433
- C10:C11: 1.354
- C11:O12: 1.360
- C4:C13: 1.396
- C13:C14: 1.388
- C14:C1: 1.393
- O12:C8: 1.361
- C1-H15: 1.081
- C2-H16: 1.081
- C3-H17: 1.082
- C5-H18: 1.091
- C5-H19: 1.090
- C7-H20: 1.089
- C7-H21: 1.089
- C9-H22: 1.076
- C10-H23: 1.075
- C11-H24: 1.074
- C13-H25: 1.082
- C14-H26: 1.081

angle: value (degrees)
- C2-C1-C14: 119.6
- C1-C2-C3: 120.0
- C2-C3-C4: 120.8
- C3-C4-C5: 120.0
- C3-C4-C13: 118.8
- C5-C4-C13: 121.2
- C4-C5-S6: 114.4
- C5-S6-C7: 99.4
- S6-C7-C8: 113.9
- C7-C8-C9: 132.6
- C7-C8-O12: 117.3
- C9-C8-O12: 110.1
- C8-C9-C10: 106.4
- C9-C10-C11: 105.9

N#Cc1ccc(C[C@@H](O)CC(=O)O)cc1:

bond: length (Å)
- N1#C2: 1.158
- C2-C3: 1.434
- C3:C4: 1.395
- C4:C5: 1.388
- C5:C6: 1.395
- C6-C7: 1.502
- C7-C8: 1.524
- C8-O9: 1.413
- C8-C10: 1.522
- C10-C11: 1.501
- C11=O12: 1.208
- C11-O13: 1.342
- C6:C14: 1.397
- C14:C15: 1.386
- C15:C3: 1.397
- C4-H16: 1.080
- C5-H17: 1.082
- C7-H18: 1.090
- C7-H19: 1.091
- C8-H20: 1.096
- O9-H21: 0.963
- C10-H22: 1.093
- C10-H23: 1.091
- O13-H24: 0.966
- C14-H25: 1.082
- C15-H26: 1.080

angle: value (degrees)
- N1-C2-C3: 179.7
- C2-C3-C4: 120.0
- C2-C3-C15: 120.0
- C4-C3-C15: 120.0
- C3-C4-C5: 119.6
- C4-C5-C6: 121.1
- C5-C6-C7: 121.2
- C5-C6-C14: 118.6
- C7-C6-C14: 120.1
- C6-C7-C8: 112.7
- C7-C8-O9: 106.4
- C7-C8-C10: 111.7
- O9-C8-C10: 111.2
- C8-C10-C11: 112.0

C1C[C@H]2CNC[C@@H]12:

bond: length (Å)
- C1-C2: 1.547
- C2-C3: 1.547
- C3-C4: 1.529
- C4-N5: 1.468
- N5-C6: 1.468
- C6-C7: 1.529
- C7-C1: 1.547
- C7-C3: 1.563
- C1-H8: 1.091
- C1-H9: 1.088
- C2-H10: 1.091
- C2-H11: 1.088
- C3-H12: 1.088
- C4-H13: 1.089
- C4-H14: 1.092
- N5-H15: 1.014
- C6-H16: 1.092
- C6-H17: 1.089
- C7-H18: 1.088

angle: value (degrees)
- C2-C1-C7: 90.3
- C1-C2-C3: 90.3
- C2-C3-C4: 114.8
- C2-C3-C7: 89.7
- C4-C3-C7: 104.1
- C3-C4-N5: 106.8
- C4-N5-C6: 103.8
- N5-C6-C7: 106.8
- C6-C7-C1: 114.8
- C6-C7-C3: 104.1
- C1-C7-C3: 89.7